Calculated enthalpies of isomers of C9H13NOSi (gas phase, 298.15 K, ±2 kJ/mol):

| isomer | relative enthalpy (kJ/mol) |
| --- | --- |
| C#CCc1cc([Si](C)(C)C)no1 | 264.7 |
| C[Si](C)(C)c1ccc(CC#N)o1 | 40.8 |
| C[Si](C)(C)c1cncc(C=O)c1 | 0.0 |